Computed positions (Å), relaxed positions (Å), forces (eV/Å, ±0.009) and work on the way back, half of force times distance (eV), distorted molecules. Atoms in the order of the SMILES, hydrogens last

CN(C)[C@@H]1C(=O)OC[C@H]1C1CCC1

atom x y z x0 y0 z0 Fx Fy Fz work
C1 0.031 -2.496 1.197 0.076 -2.333 1.223 0.208 5.714 1.827 0.494
N2 0.451 -1.633 0.115 0.534 -1.725 -0.018 3.702 -3.553 -4.740 0.632
C3 1.376 -2.578 -0.543 1.405 -2.639 -0.745 0.862 -2.961 -6.800 0.790
C4 1.124 -0.363 0.108 1.129 -0.419 0.154 -0.464 1.483 -0.148 -0.046
C5 2.242 -0.182 1.100 2.202 -0.293 1.242 0.225 -2.144 4.750 0.452
O6 2.870 -1.122 1.576 2.985 -1.122 1.609 -0.165 2.179 -1.076 -0.027
O7 2.000 1.036 1.902 2.144 0.944 1.791 1.264 -2.774 -3.566 0.417
C8 1.069 1.663 0.978 1.128 1.721 1.129 1.702 8.019 6.691 0.788
C9 0.117 0.778 0.628 0.169 0.712 0.508 0.205 -4.127 -9.214 0.694
C10 -0.729 1.235 -0.816 -0.626 1.263 -0.649 -1.653 -3.551 13.397 0.984
C11 -1.489 2.352 -0.342 -1.680 2.363 -0.373 -7.527 -6.207 1.709 0.658
C12 -2.521 1.764 -1.323 -2.568 1.711 -1.455 -0.535 -0.973 -5.802 0.421
C13 -1.725 0.364 -1.274 -1.759 0.409 -1.263 -6.073 -1.376 3.382 0.091
H14 -0.484 -1.654 1.610 -0.629 -1.676 1.730 -1.908 -0.651 2.074 0.270
H15 -0.537 -3.305 0.939 -0.449 -3.256 0.981 -1.334 -1.649 -1.014 -0.120
H16 0.804 -2.673 1.879 0.896 -2.568 1.912 1.384 -0.952 0.928 0.029
H17 2.403 -2.883 -0.180 2.312 -2.900 -0.188 -1.535 0.554 0.763 0.062
H18 0.815 -3.563 -0.987 0.851 -3.552 -0.958 0.904 1.900 2.093 0.057
H19 1.753 -2.409 -1.769 1.693 -2.187 -1.693 -1.082 1.005 2.986 0.257
H20 1.601 -0.144 -0.915 1.625 -0.157 -0.789 -1.283 -0.476 1.089 0.056
H21 1.568 2.294 0.228 1.605 2.336 0.363 -0.110 -0.466 0.026 -0.010
H22 0.623 2.370 1.857 0.672 2.368 1.873 0.653 -0.374 -2.537 -0.004
H23 -0.248 0.252 1.389 -0.520 0.365 1.283 -2.903 -1.187 3.059 0.166
H24 -0.014 1.475 -1.286 0.055 1.598 -1.438 9.395 2.889 -7.255 1.053
H25 -2.081 2.307 0.674 -2.115 2.232 0.619 1.658 -0.807 -1.253 0.037
H26 -1.351 3.263 -0.391 -1.387 3.403 -0.500 2.418 8.689 -1.241 0.632
H27 -2.242 1.981 -2.554 -2.379 2.151 -2.433 -0.718 0.403 3.297 0.283
H28 -3.617 1.753 -1.334 -3.641 1.677 -1.281 0.247 0.333 0.645 0.001
H29 -1.620 -0.195 -2.131 -1.525 -0.196 -2.135 0.273 -1.055 -1.804 0.017
H30 -2.326 -0.383 -0.402 -2.206 -0.229 -0.502 2.192 2.115 -2.262 0.407

Sum of the work: 9.542 eV. Energy above the relaxed shape: 9.902 eV

CC#C[C@@H](C)CO

atom x y z x0 y0 z0 Fx Fy Fz work
C1 -0.559 -0.087 -3.073 -0.559 -0.087 -3.073 -0.010 -0.030 -0.003 0.000
C2 -0.372 -0.198 -1.629 -0.372 -0.198 -1.629 1.131 -0.787 8.371 0.000
C3 -0.192 -0.335 -0.319 -0.208 -0.323 -0.439 -1.834 1.064 -13.601 0.837
C4 -0.016 -0.404 1.013 -0.016 -0.404 1.013 0.548 -0.299 4.414 0.000
C5 1.348 -0.992 1.368 1.348 -0.992 1.368 0.170 -0.073 0.296 0.000
C6 -0.176 0.989 1.622 -0.176 0.989 1.622 -0.048 0.188 0.327 0.000
O7 -1.436 1.562 1.346 -1.436 1.562 1.346 0.050 -0.040 0.019 0.000
H8 0.252 -0.580 -3.604 0.252 -0.580 -3.604 0.023 -0.013 -0.013 0.000
H9 -0.581 0.956 -3.383 -0.581 0.956 -3.383 0.002 0.019 0.010 0.000
H10 -1.496 -0.551 -3.377 -1.496 -0.551 -3.377 -0.011 -0.004 -0.001 0.000
H11 -0.804 -1.037 1.426 -0.804 -1.037 1.426 -0.003 -0.037 0.262 0.000
H12 1.461 -1.054 2.450 1.461 -1.054 2.450 0.023 -0.007 0.007 0.000
H13 2.147 -0.368 0.971 2.147 -0.368 0.971 -0.026 0.017 -0.021 0.000
H14 1.458 -1.990 0.951 1.458 -1.990 0.951 -0.020 0.001 -0.016 0.000
H15 0.636 1.629 1.263 0.636 1.629 1.263 0.013 -0.019 -0.033 0.000
H16 -0.101 0.918 2.706 -0.101 0.918 2.706 -0.012 0.019 0.012 0.000
H17 -1.555 1.532 0.392 -1.555 1.532 0.392 0.004 0.001 -0.030 0.000

Sum of the work: 0.837 eV. Energy above the relaxed shape: 0.867 eV